**Enthalpies of homolysis, calculated (gas phase, 298.15 K, some bonds left out, ±0.5 kcal/mol)**

**CCc1cc(N)c(O)o1**

{"bond": "C-C", "radicals_formed": "[CH3] + [CH2]c1cc(N)c(O)o1", "enthalpy_of_homolysis_kcal_per_mol": 72.6}
{"bond": "C-C", "radicals_formed": "[CH2]C + Nc1c[c]oc1O", "enthalpy_of_homolysis_kcal_per_mol": 111.8}
{"bond": "C-N", "radicals_formed": "CCc1c[c]c(O)o1 + [NH2]", "enthalpy_of_homolysis_kcal_per_mol": 108.6}
{"bond": "C-O", "radicals_formed": "CCc1cc(N)[c]o1 + [OH]", "enthalpy_of_homolysis_kcal_per_mol": 118.3}
{"bond": "C-H", "radicals_formed": "[CH2]Cc1cc(N)c(O)o1 + [H]", "enthalpy_of_homolysis_kcal_per_mol": 102.6}
{"bond": "C-H", "radicals_formed": "C[CH]c1cc(N)c(O)o1 + [H]", "enthalpy_of_homolysis_kcal_per_mol": 82.9}
{"bond": "C-H", "radicals_formed": "CCc1[c]c(N)c(O)o1 + [H]", "enthalpy_of_homolysis_kcal_per_mol": 119.4}
{"bond": "N-H", "radicals_formed": "CCc1cc([NH])c(O)o1 + [H]", "enthalpy_of_homolysis_kcal_per_mol": 80.3}
{"bond": "O-H", "radicals_formed": "CCc1cc(N)c([O])o1 + [H]", "enthalpy_of_homolysis_kcal_per_mol": 56.8}

**CCc1cc(N)oc1C(C)(C)C**

{"bond": "C-C", "radicals_formed": "[CH3] + [CH2]c1cc(N)oc1C(C)(C)C", "enthalpy_of_homolysis_kcal_per_mol": 76.7}
{"bond": "C-C", "radicals_formed": "[CH2]C + CC(C)(C)c1[c]cc(N)o1", "enthalpy_of_homolysis_kcal_per_mol": 106.2}
{"bond": "C-N", "radicals_formed": "CCc1c[c]oc1C(C)(C)C + [NH2]", "enthalpy_of_homolysis_kcal_per_mol": 110.1}
{"bond": "C-C", "radicals_formed": "CCc1[c]oc(N)c1 + C[C](C)C", "enthalpy_of_homolysis_kcal_per_mol": 107.5}
{"bond": "C-C", "radicals_formed": "CCc1cc(N)oc1[C](C)C + [CH3]", "enthalpy_of_homolysis_kcal_per_mol": 71.7}
{"bond": "C-H", "radicals_formed": "[CH2]Cc1cc(N)oc1C(C)(C)C + [H]", "enthalpy_of_homolysis_kcal_per_mol": 101.4}
{"bond": "C-H", "radicals_formed": "C[CH]c1cc(N)oc1C(C)(C)C + [H]", "enthalpy_of_homolysis_kcal_per_mol": 87.3}
{"bond": "C-H", "radicals_formed": "CCc1[c]c(N)oc1C(C)(C)C + [H]", "enthalpy_of_homolysis_kcal_per_mol": 120.0}
{"bond": "N-H", "radicals_formed": "CCc1cc([NH])oc1C(C)(C)C + [H]", "enthalpy_of_homolysis_kcal_per_mol": 77.0}
{"bond": "C-H", "radicals_formed": "[CH2]C(C)(C)c1oc(N)cc1CC + [H]", "enthalpy_of_homolysis_kcal_per_mol": 102.0}

**CCc1cc(S(C)(=O)=O)oc1F**

{"bond": "C-C", "radicals_formed": "[CH3] + [CH2]c1cc(S(C)(=O)=O)oc1F", "enthalpy_of_homolysis_kcal_per_mol": 79.9}
{"bond": "C-C", "radicals_formed": "[CH2]C + CS(=O)(=O)c1c[c]c(F)o1", "enthalpy_of_homolysis_kcal_per_mol": 112.2}
{"bond": "C-S", "radicals_formed": "CCc1c[c]oc1F + C[S](=O)=O", "enthalpy_of_homolysis_kcal_per_mol": 87.3}
{"bond": "C-S", "radicals_formed": "CCc1cc([S](=O)=O)oc1F + [CH3]", "enthalpy_of_homolysis_kcal_per_mol": 73.3}
{"bond": "C-F", "radicals_formed": "CCc1[c]oc(S(C)(=O)=O)c1 + [F]", "enthalpy_of_homolysis_kcal_per_mol": 130.6}
{"bond": "C-H", "radicals_formed": "[CH2]Cc1cc(S(C)(=O)=O)oc1F + [H]", "enthalpy_of_homolysis_kcal_per_mol": 101.9}
{"bond": "C-H", "radicals_formed": "C[CH]c1cc(S(C)(=O)=O)oc1F + [H]", "enthalpy_of_homolysis_kcal_per_mol": 89.7}
{"bond": "C-H", "radicals_formed": "CCc1[c]c(S(C)(=O)=O)oc1F + [H]", "enthalpy_of_homolysis_kcal_per_mol": 121.3}
{"bond": "C-H", "radicals_formed": "[CH2]S(=O)(=O)c1cc(CC)c(F)o1 + [H]", "enthalpy_of_homolysis_kcal_per_mol": 103.9}

**CCc1ccoc1C(F)(F)F**

{"bond": "C-C", "radicals_formed": "[CH3] + [CH2]c1ccoc1C(F)(F)F", "enthalpy_of_homolysis_kcal_per_mol": 78.8}
{"bond": "C-C", "radicals_formed": "[CH2]C + FC(F)(F)c1[c]cco1", "enthalpy_of_homolysis_kcal_per_mol": 110.4}
{"bond": "C-C", "radicals_formed": "CCc1[c]occ1 + F[C](F)F", "enthalpy_of_homolysis_kcal_per_mol": 115.6}
{"bond": "C-F", "radicals_formed": "CCc1ccoc1[C](F)F + [F]", "enthalpy_of_homolysis_kcal_per_mol": 118.5}
{"bond": "C-H", "radicals_formed": "[CH2]Cc1ccoc1C(F)(F)F + [H]", "enthalpy_of_homolysis_kcal_per_mol": 102.0}
{"bond": "C-H", "radicals_formed": "C[CH]c1ccoc1C(F)(F)F + [H]", "enthalpy_of_homolysis_kcal_per_mol": 88.7}
{"bond": "C-H", "radicals_formed": "CCc1[c]coc1C(F)(F)F + [H]", "enthalpy_of_homolysis_kcal_per_mol": 120.2}
{"bond": "C-H", "radicals_formed": "CCc1c[c]oc1C(F)(F)F + [H]", "enthalpy_of_homolysis_kcal_per_mol": 120.1}

**CCc1coc(S)c1**

{"bond": "C-C", "radicals_formed": "[CH3] + [CH2]c1coc(S)c1", "enthalpy_of_homolysis_kcal_per_mol": 78.6}
{"bond": "C-C", "radicals_formed": "[CH2]C + Sc1c[c]co1", "enthalpy_of_homolysis_kcal_per_mol": 109.2}
{"bond": "C-S", "radicals_formed": "CCc1c[c]oc1 + [SH]", "enthalpy_of_homolysis_kcal_per_mol": 94.5}
{"bond": "C-H", "radicals_formed": "[CH2]Cc1coc(S)c1 + [H]", "enthalpy_of_homolysis_kcal_per_mol": 101.6}
{"bond": "C-H", "radicals_formed": "C[CH]c1coc(S)c1 + [H]", "enthalpy_of_homolysis_kcal_per_mol": 88.7}
{"bond": "C-H", "radicals_formed": "CCc1[c]oc(S)c1 + [H]", "enthalpy_of_homolysis_kcal_per_mol": 119.4}
{"bond": "S-H", "radicals_formed": "CCc1coc([S])c1 + [H]", "enthalpy_of_homolysis_kcal_per_mol": 72.5}
{"bond": "C-H", "radicals_formed": "CCc1[c]c(S)oc1 + [H]", "enthalpy_of_homolysis_kcal_per_mol": 119.9}

**CCc1oc(C(=O)O)cc1N**

{"bond": "C-C", "radicals_formed": "[CH3] + [CH2]c1oc(C(=O)O)cc1N", "enthalpy_of_homolysis_kcal_per_mol": 70.1}
{"bond": "C-C", "radicals_formed": "[CH2]C + Nc1[c]oc(C(=O)O)c1", "enthalpy_of_homolysis_kcal_per_mol": 112.7}
{"bond": "C-C", "radicals_formed": "CCc1o[c]cc1N + O=[C]O", "enthalpy_of_homolysis_kcal_per_mol": 113.3}
{"bond": "C-O", "radicals_formed": "CCc1oc([C]=O)cc1N + [OH]", "enthalpy_of_homolysis_kcal_per_mol": 108.3}
{"bond": "C-N", "radicals_formed": "CCc1[c]cc(C(=O)O)o1 + [NH2]", "enthalpy_of_homolysis_kcal_per_mol": 107.0}
{"bond": "C-H", "radicals_formed": "[CH2]Cc1oc(C(=O)O)cc1N + [H]", "enthalpy_of_homolysis_kcal_per_mol": 102.7}
{"bond": "C-H", "radicals_formed": "C[CH]c1oc(C(=O)O)cc1N + [H]", "enthalpy_of_homolysis_kcal_per_mol": 80.0}
{"bond": "O-H", "radicals_formed": "CCc1oc(C([O])=O)cc1N + [H]", "enthalpy_of_homolysis_kcal_per_mol": 109.9}
{"bond": "C-H", "radicals_formed": "CCc1oc(C(=O)O)[c]c1N + [H]", "enthalpy_of_homolysis_kcal_per_mol": 120.6}
{"bond": "N-H", "radicals_formed": "CCc1oc(C(=O)O)cc1[NH] + [H]", "enthalpy_of_homolysis_kcal_per_mol": 86.8}

**CCc1oc(C2CC2)cc1C(F)(F)F**

{"bond": "C-C", "radicals_formed": "[CH3] + [CH2]c1oc(C2CC2)cc1C(F)(F)F", "enthalpy_of_homolysis_kcal_per_mol": 74.6}
{"bond": "C-C", "radicals_formed": "[CH2]C + FC(F)(F)c1[c]oc(C2CC2)c1", "enthalpy_of_homolysis_kcal_per_mol": 112.9}
{"bond": "C-C", "radicals_formed": "CCc1o[c]cc1C(F)(F)F + [CH]1CC1", "enthalpy_of_homolysis_kcal_per_mol": 122.3}
{"bond": "C-C", "radicals_formed": "CCc1[c]cc(C2CC2)o1 + F[C](F)F", "enthalpy_of_homolysis_kcal_per_mol": 117.6}
{"bond": "C-F", "radicals_formed": "CCc1oc(C2CC2)cc1[C](F)F + [F]", "enthalpy_of_homolysis_kcal_per_mol": 120.9}
{"bond": "C-H", "radicals_formed": "[CH2]Cc1oc(C2CC2)cc1C(F)(F)F + [H]", "enthalpy_of_homolysis_kcal_per_mol": 102.6}
{"bond": "C-H", "radicals_formed": "C[CH]c1oc(C2CC2)cc1C(F)(F)F + [H]", "enthalpy_of_homolysis_kcal_per_mol": 84.0}
{"bond": "C-H", "radicals_formed": "CCc1oc([C]2CC2)cc1C(F)(F)F + [H]", "enthalpy_of_homolysis_kcal_per_mol": 96.0}
{"bond": "C-H", "radicals_formed": "CCc1oc(C2[CH]C2)cc1C(F)(F)F + [H]", "enthalpy_of_homolysis_kcal_per_mol": 109.1}
{"bond": "C-H", "radicals_formed": "CCc1oc(C2CC2)[c]c1C(F)(F)F + [H]", "enthalpy_of_homolysis_kcal_per_mol": 120.8}

**CCc1oc(C=O)cc1C**

{"bond": "C-C", "radicals_formed": "[CH3] + [CH2]c1oc(C=O)cc1C", "enthalpy_of_homolysis_kcal_per_mol": 72.3}
{"bond": "C-C", "radicals_formed": "[CH2]C + Cc1[c]oc(C=O)c1", "enthalpy_of_homolysis_kcal_per_mol": 112.0}
{"bond": "C-C", "radicals_formed": "CCc1o[c]cc1C + [CH]=O", "enthalpy_of_homolysis_kcal_per_mol": 106.8}
{"bond": "C-C", "radicals_formed": "CCc1[c]cc(C=O)o1 + [CH3]", "enthalpy_of_homolysis_kcal_per_mol": 110.6}
{"bond": "C-H", "radicals_formed": "[CH2]Cc1oc(C=O)cc1C + [H]", "enthalpy_of_homolysis_kcal_per_mol": 102.7}
{"bond": "C-H", "radicals_formed": "C[CH]c1oc(C=O)cc1C + [H]", "enthalpy_of_homolysis_kcal_per_mol": 82.2}
{"bond": "C-H", "radicals_formed": "CCc1oc([C]=O)cc1C + [H]", "enthalpy_of_homolysis_kcal_per_mol": 91.2}
{"bond": "C-H", "radicals_formed": "[CH2]c1cc(C=O)oc1CC + [H]", "enthalpy_of_homolysis_kcal_per_mol": 91.1}